## Ladder of single atoms of C and H, C8H8, computed

Start (Å):
C (0.04, 0.95, 0.02); H (-0.02, 2.00, 0.03); C (0.03, 3.03, -0.00); H (-0.08, 4.08, -0.07); C (-0.07, 5.08, -0.05); H (0.03, 6.09, -0.04); C (2.13, 0.04, -0.09); H (2.21, 0.97, -0.09); C (2.17, 2.08, -0.00); H (2.12, 3.03, -0.03); C (2.06, 4.02, -0.05); H (2.14, 5.02, 0.05); C (2.14, 6.04, 0.07); H (1.16, 1.14, 0.07); C (0.95, 3.14, -0.05); H (1.15, 5.12, -0.12)

Relaxed: C4H3, C2H3 and C2H2
Energy released: 52.5 eV, ±2%

Relaxed positions (Å):
C (-0.26, -0.85, -0.35); H (-1.34, 2.29, 0.09); C (-0.32, 2.59, 0.08); H (-0.22, 5.50, 0.86); C (0.31, 6.40, 0.53); H (0.23, 7.27, 1.17); C (1.00, -0.85, -0.43); H (2.06, -1.01, -0.52); C (2.18, 3.15, 0.04); H (4.26, 3.35, -0.01); C (3.30, 3.83, 0.09); H (3.29, 4.91, 0.23); C (1.00, 6.40, -0.58); H (0.56, 0.24, -0.25); C (0.86, 2.91, 0.06); H (1.23, 5.70, -1.36)

Heated to 2200 K, 1.5 ps at each temperature: C6H6 and C2H2


## Spring of single atoms of B, B24

Start (Å):
B 1.79 1.34 0.29
B 0.53 2.02 0.47
B -0.75 1.97 0.90
B -1.90 1.24 1.13
B -2.10 -0.29 1.38
B -1.56 -1.48 1.66
B -0.46 -2.20 2.05
B 0.91 -1.96 2.27
B 1.93 -0.97 2.67
B 2.13 0.38 2.93
B 1.45 1.59 3.19
B 0.16 2.20 3.53
B -1.13 1.79 3.82
B -2.03 0.74 4.13
B -2.05 -0.52 4.36
B -1.44 -1.62 4.75
B 0.03 -2.11 4.91
B 1.30 -1.75 5.31
B 1.98 -0.59 5.55
B 2.00 0.77 5.95
B 1.17 1.73 6.12
B -0.21 2.14 6.46
B -1.43 1.68 6.77
B -2.20 0.47 6.98

Relaxed: B24
Energy released: 3585 kJ/mol, ±2%

Relaxed positions (Å):
B (2.20, 1.32, 1.78); B (0.89, 2.11, 1.76); B (-0.65, 2.38, 2.25); B (-1.90, 1.37, 2.29); B (-2.56, -0.08, 2.35); B (-2.15, -1.62, 2.67); B (-0.81, -2.41, 3.03); B (0.78, -2.16, 3.12); B (2.11, -1.29, 3.18); B (2.53, 0.35, 3.02); B (1.84, 1.98, 3.28); B (0.27, 2.62, 3.69); B (-1.25, 2.00, 3.80); B (-2.32, 0.73, 3.92); B (-2.94, -0.78, 3.85); B (-1.65, -1.67, 4.38); B (-0.10, -2.22, 4.55); B (1.38, -1.65, 4.64); B (2.53, -0.48, 4.52); B (2.34, 1.09, 4.68); B (1.37, 2.34, 4.87); B (-0.17, 1.97, 5.19); B (-1.39, 0.98, 5.48); B (-2.22, -0.30, 5.28)


## Table of single atoms of C and H, C18H4

Start (Å):
C -2.29 -1.45 -0.04
C -1.24 -1.51 -0.00
C -0.09 -1.53 -0.01
C 0.88 -1.57 0.03
C 2.02 -1.51 0.12
C 2.24 -0.52 -0.05
C 2.18 0.45 0.08
C 2.28 1.46 -0.04
C 1.17 1.50 -0.04
C 0.12 1.52 -0.06
C -0.95 1.50 0.00
C -2.08 1.38 -0.00
C -2.25 0.69 -0.06
C -2.24 -0.39 0.07
H -2.15 -1.49 -1.20
H -2.20 -1.39 -2.22
C -2.21 1.48 -1.22
C -2.19 1.47 -2.28
H 2.23 -1.51 -1.11
H 2.29 -1.49 -2.14
C 2.28 1.54 -1.16
C 2.20 1.51 -2.23

Relaxed: C18 and 2 H2
Energy released: 116.9 eV, ±2%

Relaxed positions (Å):
C (-2.49, -1.99, 0.90); C (-1.55, -2.79, 1.23); C (-0.24, -2.87, 1.23); C (0.97, -2.59, 1.07); C (1.85, -1.68, 0.64); C (2.38, -0.66, 0.17); C (2.34, 0.59, -0.40); C (2.78, 1.78, -1.01); C (1.40, 1.52, -0.78); C (0.04, 1.70, -0.81); C (-1.18, 1.63, -0.74); C (-2.48, 1.25, -0.55); C (-3.20, 0.19, -0.06); C (-3.21, -1.01, 0.48); H (-0.68, -1.83, -1.57); H (-0.48, -1.18, -1.88); C (-3.87, 1.49, -0.64); C (-5.16, 1.59, -0.67); H (1.98, -0.73, -3.25); H (2.37, -0.14, -3.48); C (3.75, 2.56, -1.49); C (4.67, 3.29, -1.96)


## Table of single atoms of C and N, C11N10

Start (Å):
C (-1.74, -2.15, 0.02); N (-0.09, -2.21, 0.09); C (1.33, -2.24, -0.05); N (3.09, -2.29, 0.02); C (3.37, -0.82, 0.15); N (3.42, 0.65, -0.01); C (3.28, 2.27, -0.07); N (1.69, 2.30, 0.03); C (0.07, 2.16, 0.03); N (-1.50, 2.25, -0.05); C (-2.95, 2.25, 0.01); N (-3.38, 1.00, -0.00); C (-3.36, -0.70, -0.04); N (-3.27, -2.27, -1.69); C (-3.34, -2.22, -3.27); N (-3.25, 2.18, -1.66); C (-3.34, 2.18, -3.31); N (3.31, -2.21, -1.58); C (3.37, -2.26, -3.32); N (3.41, 2.22, -1.65); C (3.36, 2.12, -3.24)

Relaxed: C11N10
Energy released: 1153 kcal/mol, ±2%


## Wheel of single atoms of Be and O, Be13O14

Start (Å):
O 5.30 0.10 0.00
Be 4.72 1.70 0.06
O 3.88 3.28 -0.09
Be 2.65 4.48 0.13
O 0.84 4.94 0.04
Be -0.81 4.96 -0.04
O -2.64 4.59 0.05
Be -3.84 3.25 0.06
O -4.85 1.71 0.06
Be -5.11 -0.03 0.03
O -4.72 -1.70 -0.09
Be -3.82 -3.25 -0.05
O -2.63 -4.56 0.13
Be -0.83 -4.89 0.08
O 0.92 -5.06 -0.05
Be 2.57 -4.51 0.06
O 3.81 -3.30 -0.03
Be 4.73 -1.72 -0.09
O -3.41 -0.04 -0.02
Be -1.79 -0.06 -0.00
O -0.01 0.05 -0.08
Be 1.74 0.01 0.01
O 3.41 -0.05 -0.07
Be 0.02 -3.49 -0.02
O -0.02 -1.61 -0.04
Be -0.01 1.73 -0.09
O 0.01 3.48 -0.00

Relaxed: Be13O14
Energy released: 1058 kcal/mol, ±2%


## Wheel of single atoms of Br and K, K13Br13

Start (Å):
K (7.55, 2.78, -0.05); Br (6.12, 5.21, 0.00); K (4.13, 7.27, -0.08); Br (1.39, 7.92, -0.07); K (-1.28, 7.88, -0.05); Br (-4.22, 7.16, 0.04); K (-6.21, 5.17, 0.01); Br (-7.60, 2.74, -0.04); K (-8.30, -0.01, 0.02); Br (-7.50, -2.80, -0.02); K (-6.25, -5.20, -0.04); Br (-4.21, -7.11, 0.10); K (-1.37, -7.94, -0.04); Br (1.41, -7.88, 0.13); K (4.19, -7.25, -0.05); Br (6.13, -5.20, -0.16); K (7.62, -2.83, 0.07); Br (-5.63, 0.05, -0.01); K (-2.78, -0.02, 0.09); Br (0.08, -0.07, 0.05); K (2.70, -0.06, 0.02); Br (5.51, 0.06, -0.03); K (-0.05, -5.51, -0.02); Br (0.02, -2.77, 0.05); K (0.06, 2.69, 0.06); Br (0.02, 5.59, 0.01)

Relaxed: K13Br13
Energy released: 12.4 eV, ±2%